# Enthalpies of isomers of C14H17N5O2, computed (gas phase, 298.15 K, from a machine-learned potential, ±0.3 kcal/mol)

isomer: ΔH relative to the lowest isomer listed (kcal/mol)
- O/N=C/[C@H]1CC[C@H](Oc2ccc3cnnnc3c2)CCN1: 1.6
- O/N=C\[C@H]1CC[C@H](Oc2ccc3cnnnc3c2)CCN1: 1.2
- O/N=C\[C@H]1CC[C@@H](Oc2ccc3cnnnc3c2)CCN1: 1.0
- O/N=C/[C@H]1CC[C@@H](Oc2ccc3cnnnc3c2)CCN1: 0.0